Enthalpies of isomers, computed (isolated molecules, 298.15 K, ±0.01 eV)

C10H10FNO2:

| isomer | enthalpy above the lowest of these (eV) |
| --- | --- |
| O=C1N[C@@H](Oc2ccccc2)[C@@H]1CF | 0.000 |
| O=C1N[C@@H](Oc2ccccc2)[C@H]1CF | 0.041 |

C12H25PSi:

| isomer | enthalpy above the lowest of these (eV) |
| --- | --- |
| C=C[C@@H](C[C@H](C=C)[Si](C)(C)C)P(C)C | 0.000 |
| C=C[C@H](C[C@H](C=C)P(C)C)[Si](C)(C)C | 0.036 |